Conformers of CC(=O)N[C@H]1N[C@H]1c1ccc(F)cc1, calculated (gas phase, atoms numbered as in the SMILES, hydrogens last, machine-learned potential, ±0.4 kJ/mol)

conformer	shape	relative energy (kJ/mol)
1	C1-C2-N4-C5 -176°; C2-N4-C5-N6 19°; N6-C7-C8-C9 10°; hydrogen bond N6-H···O3 2.09 Å	0.00
2	C1-C2-N4-C5 -173°; C2-N4-C5-N6 -159°; N6-C7-C8-C9 -35°	0.77
3	C1-C2-N4-C5 -171°; C2-N4-C5-N6 -160°; N6-C7-C8-C9 -37°	1.28
4	C1-C2-N4-C5 4°; C2-N4-C5-N6 88°; N6-C7-C8-C9 -29°	2.39